Calculated geometry (isolated molecules, Å, at the energy minimum):

41
C15H23NO2
H -2.84 -1.54 -0.18
C 1.08 -2.59 0.38
H -1.02 -0.03 0.10
C 0.73 -0.87 -2.49
C -0.25 -3.12 -0.16
H -1.05 3.45 1.15
H -2.72 -2.94 -1.27
O -1.52 -1.46 -3.19
H 0.55 1.46 3.69
H 1.69 1.43 -2.19
C -0.39 -1.89 -2.44
C 1.14 1.20 -1.28
H -3.51 -1.22 -2.81
H 1.70 -1.37 -2.34
H -2.46 -0.00 -2.05
H 0.52 4.24 0.98
C -0.83 -1.95 -0.96
C -2.56 -1.06 -2.30
C 0.16 3.49 3.00
C -0.01 3.42 1.47
H 1.92 2.92 -0.48
H -0.91 -3.34 0.68
C 0.72 -1.16 0.79
H -0.04 1.28 1.24
C 1.27 2.08 -0.27
C 1.11 2.32 3.30
H -0.08 -2.86 -2.83
H -0.79 3.38 3.52
C 0.67 2.10 1.09
H 0.60 4.44 3.30
C -2.35 -1.93 -1.08
O 1.71 1.97 2.07
H 0.75 -0.35 -3.45
H 1.58 -0.50 0.91
H 1.83 -2.58 -0.40
N 0.41 0.04 -1.41
H -0.16 -4.02 -0.76
H 1.47 -3.18 1.21
C -0.24 -0.66 -0.31
H 1.90 2.57 4.00
H 0.19 -1.17 1.74
SMILES: C(=C/N1C[C@@H]2OCC[C@@]23CCC[C@@H]13)/[C@@H]1CCCO1

41
C15H23NO2
C 0.23 -4.19 -1.43
H -1.88 0.87 2.17
C -1.97 2.83 -0.17
H -0.37 -2.98 -3.89
C 2.11 2.06 1.16
N 0.59 0.09 0.29
H -0.08 2.16 -0.93
H 0.01 3.74 -0.12
C 1.64 3.20 2.11
H -2.03 -2.72 -3.34
O -2.42 1.57 0.32
C -0.80 -0.25 0.63
C 0.10 3.00 2.35
H 2.54 -0.50 0.05
C -0.25 2.03 1.23
H 3.07 1.64 1.47
C -1.03 -3.00 -3.02
H -1.88 -4.53 -1.75
H -0.08 2.55 3.32
H 1.15 -4.28 -2.00
O -0.58 -2.06 -2.05
C -1.43 1.05 1.20
H -1.34 -0.60 -0.24
H -2.36 3.64 0.46
H 2.26 -2.60 -0.87
C -0.98 -4.37 -2.34
H -0.45 3.94 2.30
H 0.98 0.65 2.27
H -0.81 -1.03 1.40
C 0.95 1.11 1.26
H 1.84 4.18 1.67
H 0.26 -4.90 -0.60
C 0.06 -2.75 -0.95
C 1.52 -0.86 -0.07
H 2.22 2.42 0.13
H 2.18 3.16 3.06
C -0.46 2.76 -0.11
C 1.35 -2.08 -0.59
H -2.36 2.95 -1.18
H -0.88 -5.18 -3.05
H -0.63 -2.74 -0.11
SMILES: C(=C/N1C[C@@H]2OCC[C@@]23CCC[C@H]13)/[C@@H]1CCCO1